# Conformers of C[C@@H](O)CC[C@]1(C(F)(F)F)C[C@H]1C(N)=O (calculated, gas phase, atoms numbered as in the SMILES, hydrogens last, machine-learned potential, ±0.4 kJ/mol)

conformer  shape                                                                                                                       energy above the lowest (kJ/mol)
1          C1-C2-O3-H20 -49°; C1-C2-C4-C5 -176°; C2-C4-C5-C6 -60°; C4-C5-C6-C7 -61°; C5-C6-C7-F8 -169°                                 0.0
2          C1-C2-O3-H20 -54°; C1-C2-C4-C5 -54°; C2-C4-C5-C6 -77°; C4-C5-C6-C7 -62°; C5-C6-C7-F8 -48°; hydrogen bond N14-H···O3 2.08 Å  2.0
3          C1-C2-O3-H20 -53°; C1-C2-C4-C5 -60°; C2-C4-C5-C6 -165°; C4-C5-C6-C7 -70°; C5-C6-C7-F8 -173°                                 3.8
4          C1-C2-O3-H20 -55°; C1-C2-C4-C5 179°; C2-C4-C5-C6 -170°; C4-C5-C6-C7 -71°; C5-C6-C7-F8 -53°                                  4.0
5          C1-C2-O3-H20 55°; C1-C2-C4-C5 178°; C2-C4-C5-C6 -173°; C4-C5-C6-C7 -69°; C5-C6-C7-F8 -51°                                   5.2